Distorted molecules: calculated positions (Å) and forces (meV/Å, ±9); atoms in the order of the SMILES, hydrogens last

## C=CCCC(=O)SCc1ccc(Cl)cc1

Energy above the relaxed shape: 393 meV

C1: at (0.906, -0.981, 1.704); force (-17, -3, 1)
C2: at (1.089, -2.042, 0.920); force (27, 11, -4)
C3: at (0.019, -3.038, 0.596); force (7, -10, -26)
C4: at (-0.384, -2.984, -0.886); force (-17, 4, 22)
C5: at (-0.938, -1.615, -1.197); force (-30, 10, 14)
O6: at (-1.937, -1.176, -0.677); force (23, -2, -11)
S7: at (0.039, -0.690, -2.347); force (10, -12, 2)
C8: at (-0.767, 0.926, -2.174); force (11, 15, -56)
C9: at (-0.337, 1.636, -0.925); force (-46, -181, -385)
C10: at (-1.193, 1.728, 0.169); force (43, -930, -2355)
C11: at (-0.723, 2.354, 1.254); force (-4198, 473, 5468)
C12: at (0.486, 2.901, 1.410); force (2309, 691, -620)
Cl13: at (1.003, 3.684, 2.867); force (-214, -131, -100)
C14: at (1.358, 2.826, 0.331); force (387, 119, -97)
C15: at (0.939, 2.193, -0.831); force (-4, 16, 34)
H16: at (-0.050, -0.795, 2.176); force (-5, 2, 4)
H17: at (1.697, -0.269, 1.887); force (9, 6, -1)
H18: at (2.054, -2.191, 0.444); force (-5, -4, 4)
H19: at (-0.864, -2.840, 1.203); force (-15, 0, 10)
H20: at (0.361, -4.050, 0.821); force (-4, 4, -3)
H21: at (0.469, -3.202, -1.528); force (11, 0, -10)
H22: at (-1.169, -3.713, -1.087); force (8, -2, 1)
H23: at (-0.485, 1.481, -3.068); force (-2, -7, -2)
H24: at (-1.841, 0.756, -2.185); force (19, -2, -2)
H25: at (-2.177, 1.282, 0.113); force (58, 90, 176)
H26: at (-1.451, 2.430, 2.191); force (1570, -156, -2009)
H27: at (2.344, 3.259, 0.404); force (60, 2, -48)
H28: at (1.618, 2.124, -1.671); force (6, -3, -7)

Bond to hydrogen, length, relaxed length, force on H away from its neighbour:
C1–H16 1.082 1.082 7
C1–H17 1.080 1.080 10
C2–H18 1.086 1.086 -6
C3–H19 1.090 1.090 18
C3–H20 1.092 1.092 -6
C4–H21 1.090 1.090 15
C4–H22 1.090 1.090 -5
C8–H23 1.089 1.089 -2
C8–H24 1.087 1.087 -18
C10–H25 1.082 1.082 -99
C11–H26 1.189 1.080 -2554
C14–H27 1.079 1.079 52
C15–H28 1.082 1.082 9

## CC(C)(C)[C@@H]1COO1

Energy above the relaxed shape: 4214 meV

C1: at (0.309, -1.036, -1.043); force (-2912, 584, -5536)
C2: at (0.453, 0.044, -0.121); force (-2755, 744, 2431)
C3: at (1.271, 1.055, -0.696); force (9036, -1966, 7783)
C4: at (1.037, -0.489, 1.163); force (639, -4353, -413)
C5: at (-0.927, 0.745, 0.227); force (2855, 3031, -308)
C6: at (-2.105, -0.025, 0.655); force (5601, -5927, -6203)
O7: at (-2.792, 0.311, -0.568); force (-35, -686, -1735)
O8: at (-1.679, 1.235, -1.055); force (797, -1288, 2670)
H9: at (1.176, -1.440, -1.498); force (1179, -238, 86)
H10: at (-0.282, -1.804, -0.680); force (-1167, -1705, 678)
H11: at (-0.325, -0.596, -2.071); force (1602, -1213, 2845)
H12: at (1.617, 1.782, 0.184); force (-817, -982, -2018)
H13: at (2.379, 0.507, -0.946); force (-2783, 1480, 392)
H14: at (1.027, 1.530, -1.456); force (-2738, 4156, -6865)
H15: at (0.411, -1.374, 1.619); force (1047, 1602, -996)
H16: at (1.366, 0.064, 1.969); force (-170, 2255, 1490)
H17: at (2.048, -0.940, 0.890); force (-1242, 25, 5)
H18: at (-0.533, 1.683, 0.914); force (-1540, -2077, -1601)
H19: at (-2.666, 0.431, 1.201); force (-5692, 4385, 7929)
H20: at (-1.871, -1.159, 0.890); force (-906, 2173, -636)

Bond to hydrogen, length, relaxed length, force on H away from its neighbour:
C1–H9 1.059 1.090 1019
C1–H10 1.035 1.091 2170
C1–H11 1.285 1.088 -3481
C3–H12 1.193 1.091 -2324
C3–H13 1.261 1.090 -3166
C3–H14 0.929 1.090 8462
C4–H15 1.176 1.091 -2149
C4–H16 1.031 1.091 2319
C4–H17 1.140 1.090 -1112
C5–H18 1.228 1.092 -2977
C6–H19 0.906 1.089 10510
C6–H20 1.181 1.088 -2392

## C=CO[C@@H](F)/C=C\C(F)(F)F

Energy above the relaxed shape: 351 meV

C1: at (-0.783, 2.291, -1.814); force (-9, 6, 29)
C2: at (-1.296, 2.174, -0.593); force (45, -25, -59)
O3: at (-0.780, 1.456, 0.455); force (126, -203, 240)
C4: at (0.232, 0.561, 0.154); force (-168, 37, -1645)
F5: at (1.415, 1.248, -0.055); force (-21, -38, 130)
C6: at (0.411, -0.354, 1.270); force (-274, 4386, 4443)
C7: at (0.574, -1.617, 1.424); force (297, -2935, -810)
C8: at (0.617, -2.591, 0.291); force (52, -346, 121)
F9: at (0.791, -2.033, -0.909); force (-4, 30, 7)
F10: at (1.620, -3.458, 0.473); force (39, -57, -34)
F11: at (-0.513, -3.308, 0.236); force (-30, -21, -37)
H12: at (-1.326, 2.877, -2.538); force (-5, 10, -5)
H13: at (0.157, 1.853, -2.107); force (0, -8, -6)
H14: at (-2.212, 2.657, -0.292); force (-8, 2, 17)
H15: at (0.009, 0.026, -0.764); force (-48, 242, -244)
H16: at (0.400, 0.260, 2.291); force (22, -1258, -2199)
H17: at (0.683, -2.098, 2.385); force (-15, 181, 51)

Bond to hydrogen, length, relaxed length, force on H away from its neighbour:
C1–H12 1.078 1.078 11
C1–H13 1.078 1.078 5
C2–H14 1.078 1.078 12
C4–H15 1.086 1.086 97
C6–H16 1.191 1.083 -2533
C7–H17 1.080 1.080 -37

## CC(=O)C[C@@H](O)Cc1ccc(N)cc1

Energy above the relaxed shape: 522 meV

C1: at (-2.117, -1.184, 3.186); force (-8, -16, -1)
C2: at (-1.407, 0.097, 2.845); force (-97, -164, -162)
O3: at (-1.752, 1.161, 3.322); force (52, 19, -32)
C4: at (-0.244, -0.008, 1.887); force (-926, -1752, -2528)
C5: at (0.291, 1.343, 1.439); force (-85, -63, -216)
O6: at (0.778, 2.087, 2.541); force (-22, -80, 27)
C7: at (1.446, 1.204, 0.458); force (37, -22, -3)
C8: at (1.054, 0.512, -0.818); force (12, 29, -28)
C9: at (0.265, 1.159, -1.769); force (-2, 0, 8)
C10: at (-0.137, 0.520, -2.933); force (5, 7, -11)
C11: at (0.248, -0.798, -3.187); force (-18, -6, -15)
N12: at (-0.201, -1.464, -4.331); force (8, -12, -27)
C13: at (1.039, -1.454, -2.245); force (11, 22, 25)
C14: at (1.432, -0.803, -1.081); force (39, -29, 8)
H15: at (-2.592, -1.585, 2.290); force (7, 17, 16)
H16: at (-1.401, -1.930, 3.529); force (3, -1, -1)
H17: at (-2.866, -1.004, 3.950); force (-2, 3, 17)
H18: at (-0.612, -0.730, 0.856); force (1086, 2131, 3064)
H19: at (0.553, -0.569, 2.390); force (-57, -106, -157)
H20: at (-0.524, 1.891, 0.951); force (8, -4, 10)
H21: at (0.019, 2.222, 3.120); force (3, 4, -3)
H22: at (1.818, 2.208, 0.251); force (-4, -4, 3)
H23: at (2.253, 0.658, 0.952); force (-18, 14, -5)
H24: at (-0.039, 2.185, -1.600); force (1, 3, 0)
H25: at (-0.750, 1.045, -3.656); force (2, -5, 9)
H26: at (-0.409, -0.855, -5.106); force (-2, -3, 16)
H27: at (0.393, -2.223, -4.623); force (-9, 13, 8)
H28: at (1.349, -2.475, -2.423); force (-1, -8, -4)
H29: at (2.053, -1.330, -0.366); force (-21, 12, -15)

Bond to hydrogen, length, relaxed length, force on H away from its neighbour:
C1–H15 1.091 1.091 -22
C1–H16 1.089 1.089 2
C1–H17 1.085 1.085 14
C4–H18 1.311 1.092 -3887
C4–H19 1.097 1.097 -59
C5–H20 1.097 1.097 -12
O6–H21 0.964 0.964 -4
C7–H22 1.091 1.091 -6
C7–H23 1.092 1.092 -23
C9–H24 1.083 1.083 3
C10–H25 1.084 1.084 -10
N12–H26 1.007 1.007 -14
N12–H27 1.007 1.007 -17
C13–H28 1.082 1.082 8
C14–H29 1.084 1.084 -28

## C[S@@](=O)c1ccc(-c2cccs2)o1

Energy above the relaxed shape: 1299 meV

C1: at (-2.147, 0.023, 2.826); force (514, -542, 680)
S2: at (-0.392, -0.019, 3.435); force (-2759, 13294, -11194)
O3: at (-0.179, -0.979, 4.286); force (2239, -12125, 9720)
C4: at (0.236, -0.477, 1.787); force (-32, -486, 812)
C5: at (0.975, -1.583, 1.531); force (48, 67, -245)
C6: at (1.287, -1.517, 0.137); force (40, -56, -82)
C7: at (0.718, -0.374, -0.339); force (82, -99, 19)
C8: at (0.664, 0.242, -1.642); force (8, 4, 6)
C9: at (0.067, 1.427, -1.990); force (-21, 26, 15)
C10: at (0.207, 1.724, -3.371); force (20, -11, -20)
C11: at (0.906, 0.763, -4.043); force (-16, 20, 23)
S12: at (1.397, -0.509, -3.006); force (6, -7, -4)
O13: at (0.070, 0.283, 0.672); force (-161, 25, 369)
H14: at (-2.737, 0.373, 3.670); force (-107, -28, -18)
H15: at (-2.296, 0.669, 1.963); force (354, -3, 56)
H16: at (-2.380, -1.013, 2.591); force (-255, -30, -85)
H17: at (1.250, -2.331, 2.252); force (24, -43, -11)
H18: at (1.856, -2.226, -0.439); force (6, 7, -22)
H19: at (-0.446, 2.053, -1.276); force (3, -6, -3)
H20: at (-0.190, 2.609, -3.843); force (2, -9, 5)
H21: at (1.162, 0.731, -5.088); force (2, 1, -21)

Bond to hydrogen, length, relaxed length, force on H away from its neighbour:
C1–H14 1.088 1.088 35
C1–H15 1.088 1.088 -95
C1–H16 1.088 1.088 102
C5–H17 1.075 1.075 29
C6–H18 1.076 1.076 10
C9–H19 1.079 1.079 -7
C10–H20 1.079 1.079 -10
C11–H21 1.076 1.076 21

## COC(=O)/C=C/NC(C)=O

Energy above the relaxed shape: 2137 meV

C1: at (0.416, -3.146, -2.585); force (267, -1986, -857)
O2: at (0.863, -2.440, -1.542); force (4140, 887, 2707)
C3: at (0.218, -1.400, -1.165); force (3354, 1250, 5035)
O4: at (-0.806, -1.091, -1.553); force (-6744, 1838, -3555)
C5: at (0.790, -0.630, 0.024); force (2344, -2595, -1611)
C6: at (0.226, 0.416, 0.542); force (-6302, 2945, -2487)
N7: at (0.628, 1.293, 1.482); force (4505, -4078, 40)
C8: at (0.049, 2.312, 2.035); force (-2942, 2954, 1043)
C9: at (-1.368, 2.655, 1.491); force (1680, 1924, 5865)
O10: at (0.585, 2.943, 2.922); force (157, 157, 258)
H11: at (0.282, -2.544, -3.426); force (-430, 852, -1464)
H12: at (-0.486, -3.568, -2.241); force (-1247, -1133, -488)
H13: at (1.228, -3.849, -2.746); force (-497, -461, -392)
H14: at (1.784, -0.929, 0.298); force (365, -118, 452)
H15: at (-0.864, 0.802, 0.056); force (3066, -1571, 1170)
H16: at (1.507, 0.959, 1.921); force (-693, 1009, -77)
H17: at (-1.259, 2.862, 0.532); force (-6, 1286, -4340)
H18: at (-1.964, 1.825, 1.636); force (-1513, -1586, 239)
H19: at (-1.718, 3.543, 2.157); force (500, -1573, -1537)

Bond to hydrogen, length, relaxed length, force on H away from its neighbour:
C1–H11 1.043 1.087 1728
C1–H12 1.054 1.087 1362
C1–H13 1.086 1.084 -15
C5–H14 1.074 1.080 486
C6–H15 1.254 1.080 -3601
N7–H16 1.038 1.008 -944
C9–H17 0.987 1.090 4485
C9–H18 1.032 1.089 2183
C9–H19 1.164 1.082 -2230

## N#C/C=N\C(=O)CCC(=O)O

Energy above the relaxed shape: 1613 meV

N1: at (-3.336, -0.423, 0.637); force (6469, -5367, 367)
C2: at (-2.351, -1.211, 0.706); force (-6299, 6128, -146)
C3: at (-1.259, -2.125, 0.890); force (-6505, -4917, -1278)
N4: at (-0.073, -2.024, 1.038); force (5484, 3543, 1316)
C5: at (0.364, -0.608, 1.133); force (1846, 858, -442)
O6: at (-0.016, 0.228, 1.924); force (-364, -1486, -457)
C7: at (1.561, -0.264, 0.170); force (-4159, -123, -2645)
C8: at (1.357, 1.184, -0.428); force (-2128, -2008, 3822)
C9: at (0.069, 1.242, -1.188); force (2995, 4020, 387)
O10: at (-0.648, 0.367, -1.400); force (-3146, -3993, -659)
O11: at (-0.134, 2.490, -1.687); force (210, -45, 271)
H12: at (-1.641, -3.239, 0.818); force (402, 2073, 146)
H13: at (2.415, -0.357, 0.725); force (2325, -261, 1146)
H14: at (1.474, -1.007, -0.675); force (609, 640, 949)
H15: at (2.118, 1.469, -1.025); force (2550, 893, -1896)
H16: at (1.305, 1.854, 0.454); force (-60, -35, -704)
H17: at (-0.974, 2.446, -2.151); force (-231, 81, -176)

Bond to hydrogen, length, relaxed length, force on H away from its neighbour:
C3–H12 1.180 1.083 -2096
C7–H13 1.023 1.091 2587
C7–H14 1.129 1.087 -1179
C8–H15 1.008 1.090 3299
C8–H16 1.109 1.090 -578
O11–H17 0.961 0.966 283

## CC(=O)/C=C\C=N/[C@@H]1CO1

Energy above the relaxed shape: 10731 meV

C1: at (-2.027, -3.080, 0.947); force (1816, 23338, 25697)
C2: at (-1.668, -1.397, 0.630); force (-4685, -4318, 777)
O3: at (-2.613, -0.616, 0.610); force (2317, -38, -249)
C4: at (-0.286, -1.340, 0.488); force (-4029, -11930, 1637)
C5: at (0.447, -0.442, 0.399); force (39, 16351, 380)
C6: at (-0.105, 1.120, 0.419); force (1275, -774, 812)
N7: at (0.527, 2.237, 0.159); force (-290, -1746, -1115)
C8: at (1.811, 2.276, -0.587); force (-3349, -3111, 1174)
C9: at (1.927, 2.546, -1.939); force (-5250, -3227, -3112)
O10: at (2.269, 1.100, -1.385); force (-432, 3328, -4)
H11: at (-2.189, -3.528, 0.332); force (-5148, -16930, -21478)
H12: at (-3.298, -2.422, 1.463); force (2659, -2713, -1499)
H13: at (-1.633, -3.101, 2.032); force (-82, -1471, -2374)
H14: at (0.390, -2.251, 0.554); force (-1980, -89, -457)
H15: at (1.226, -0.274, -0.050); force (9392, -18, -3484)
H16: at (-1.064, 1.112, 0.944); force (156, 892, -248)
H17: at (2.500, 2.698, -0.011); force (3021, 1274, 2662)
H18: at (0.871, 2.459, -2.543); force (2821, 331, 1391)
H19: at (2.651, 3.082, -2.439); force (1750, 852, -513)

Bond to hydrogen, length, relaxed length, force on H away from its neighbour:
C1–H11 0.778 1.090 27802
C1–H12 1.521 1.085 -3903
C1–H13 1.155 1.091 -2232
C4–H14 1.136 1.084 -1133
C5–H15 0.915 1.079 9706
C6–H16 1.093 1.082 -262
C8–H17 0.992 1.084 4185
C9–H18 1.220 1.081 -3155
C9–H19 1.030 1.081 1922